Enthalpies of homolysis, calculated (gas phase, 298.15 K, some bonds left out, ±0.03 eV)

**CC(=O)NC1CSCC1Br**

| bond | radicals formed | enthalpy of homolysis (eV) |
| --- | --- | --- |
| C-Br | CC(=O)NC1[CH]CSC1 + bromine atom, [Br] | 3.049 |
| C-H | CC(=O)NC1CS[CH]C1Br + hydrogen atom, [H] | 3.747 |
| C-C | methyl radical, [CH3] + O=[C]NC1CSCC1Br | 3.862 |
| C-H | CC(=O)N[C]1CSCC1Br + hydrogen atom, [H] | 3.922 |
| C-N | CC([NH])=O + BrC1[CH]CSC1 | 4.046 |
| C-N | acetyl radical, C[C]=O + [NH]C1CSCC1Br | 4.224 |
| C-H | CC(=O)NC1CSC[C]1Br + hydrogen atom, [H] | 4.255 |
| C-H | [CH2]C(=O)NC1CSCC1Br + hydrogen atom, [H] | 4.267 |
| N-H | CC(=O)[N]C1CSCC1Br + hydrogen atom, [H] | 4.694 |

**CC(=O)NC1CSCCC2(N(N)C=O)COCSC12**

| bond | radicals formed | enthalpy of homolysis (eV) |
| --- | --- | --- |
| C-N | CC(=O)NC1CSCC[C]2COCSC21 + N[N]C=O | 2.652 |
| N-N | CC(=O)NC1CSCCC2([N]C=O)COCSC12 + amino radical, [NH2] | 2.971 |
| C-N | CC(=O)NC1CSCCC2([N]N)COCSC12 + formyl radical, [CH]=O | 3.215 |
| N-H | CC(=O)NC1CSCCC2(N([NH])C=O)COCSC12 + hydrogen atom, [H] | 3.547 |
| C-C | methyl radical, [CH3] + NN(C=O)C12CCSCC(N[C]=O)C1SCOC2 | 3.785 |
| C-H | CC(=O)NC1CSCCC2(N(N)C=O)COCS[C]12 + hydrogen atom, [H] | 3.845 |
| C-H | CC(=O)NC1[CH]SCCC2(N(N)C=O)COCSC12 + hydrogen atom, [H] | 3.947 |
| C-H | CC(=O)NC1CS[CH]CC2(N(N)C=O)COCSC12 + hydrogen atom, [H] | 3.954 |
| C-H | CC(=O)NC1CSCCC2(N(N)[C]=O)COCSC12 + hydrogen atom, [H] | 4.002 |
| C-H | CC(=O)NC1CSCCC2(N(N)C=O)CO[CH]SC12 + hydrogen atom, [H] | 4.016 |
| C-N | CC([NH])=O + NN(C=O)C12CCSC[CH]C1SCOC2 | 4.022 |
| C-H | CC(=O)N[C]1CSCCC2(N(N)C=O)COCSC12 + hydrogen atom, [H] | 4.030 |
| C-H | CC(=O)NC1CSC[CH]C2(N(N)C=O)COCSC12 + hydrogen atom, [H] | 4.133 |
| C-H | CC(=O)NC1CSCCC2(N(N)C=O)[CH]OCSC12 + hydrogen atom, [H] | 4.160 |
| C-N | acetyl radical, C[C]=O + [NH]C1CSCCC2(N(N)C=O)COCSC12 | 4.227 |
| C-H | [CH2]C(=O)NC1CSCCC2(N(N)C=O)COCSC12 + hydrogen atom, [H] | 4.293 |
| N-H | CC(=O)[N]C1CSCCC2(N(N)C=O)COCSC12 + hydrogen atom, [H] | 4.662 |

**CC(=O)NC1Cc2c(C(F)F)c[nH]c21**

| bond | radicals formed | enthalpy of homolysis (eV) |
| --- | --- | --- |
| C-H | CC(=O)N[C]1Cc2c(C(F)F)c[nH]c21 + hydrogen atom, [H] | 3.770 |
| C-C | methyl radical, [CH3] + O=[C]NC1Cc2c(C(F)F)c[nH]c21 | 3.873 |
| C-N | CC([NH])=O + FC(F)c1c[nH]c2c1C[CH]2 | 3.910 |
| N-H | CC(=O)NC1CC2=C1[N]C=C2C(F)F + hydrogen atom, [H] | 4.129 |
| C-H | CC(=O)NC1[CH]c2c(C(F)F)c[nH]c21 + hydrogen atom, [H] | 4.130 |
| C-H | CC(=O)NC1Cc2c([C](F)F)c[nH]c21 + hydrogen atom, [H] | 4.211 |
| C-N | acetyl radical, C[C]=O + [NH]C1Cc2c(C(F)F)c[nH]c21 | 4.244 |
| C-H | [CH2]C(=O)NC1Cc2c(C(F)F)c[nH]c21 + hydrogen atom, [H] | 4.268 |
| N-H | CC(=O)[N]C1Cc2c(C(F)F)c[nH]c21 + hydrogen atom, [H] | 4.628 |
| C-F | CC(=O)NC1Cc2c([CH]F)c[nH]c21 + fluorine atom, [F] | 4.827 |
| C-C | CC(=O)NC1Cc2[c]c[nH]c21 + F[CH]F | 4.885 |
| C-H | CC(=O)NC1Cc2c(C(F)F)[c][nH]c21 + hydrogen atom, [H] | 5.158 |

**CC(=O)NC1NCC2CCCC21**

| bond | radicals formed | enthalpy of homolysis (eV) |
| --- | --- | --- |
| C-C | methyl radical, [CH3] + O=[C]NC1NCC2CCCC21 | 3.818 |
| C-H | CC(=O)N[C]1NCC2CCCC12 + hydrogen atom, [H] | 3.932 |
| C-H | CC(=O)NC1N[CH]C2CCCC21 + hydrogen atom, [H] | 3.942 |
| C-N | CC([NH])=O + [CH]1NCC2CCCC12 | 3.943 |
| N-H | CC(=O)NC1[N]CC2CCCC21 + hydrogen atom, [H] | 4.088 |
| C-N | acetyl radical, C[C]=O + [NH]C1NCC2CCCC21 | 4.125 |
| C-H | CC(=O)NC1NCC2CC[CH]C21 + hydrogen atom, [H] | 4.231 |
| C-H | CC(=O)NC1NCC2[CH]CCC21 + hydrogen atom, [H] | 4.239 |
| C-H | CC(=O)NC1NCC2C[CH]CC21 + hydrogen atom, [H] | 4.243 |
| C-H | CC(=O)NC1NC[C]2CCCC21 + hydrogen atom, [H] | 4.274 |
| C-H | [CH2]C(=O)NC1NCC2CCCC21 + hydrogen atom, [H] | 4.286 |
| C-H | CC(=O)NC1NCC2CCC[C]21 + hydrogen atom, [H] | 4.301 |
| N-H | CC(=O)[N]C1NCC2CCCC21 + hydrogen atom, [H] | 4.587 |

**CC(=O)NC1c2scc(OC(F)(F)F)c2CCC1F**

| bond | radicals formed | enthalpy of homolysis (eV) |
| --- | --- | --- |
| C-O | CC(=O)NC1c2scc([O])c2CCC1F + F[C](F)F | 3.288 |
| C-N | CC([NH])=O + FC1[CH]c2scc(OC(F)(F)F)c2CC1 | 3.549 |
| C-H | CC(=O)N[C]1c2scc(OC(F)(F)F)c2CCC1F + hydrogen atom, [H] | 3.601 |
| C-H | CC(=O)NC1c2scc(OC(F)(F)F)c2[CH]CC1F + hydrogen atom, [H] | 3.825 |
| C-C | methyl radical, [CH3] + O=[C]NC1c2scc(OC(F)(F)F)c2CCC1F | 3.876 |
| C-N | acetyl radical, C[C]=O + [NH]C1c2scc(OC(F)(F)F)c2CCC1F | 4.231 |
| C-H | [CH2]C(=O)NC1c2scc(OC(F)(F)F)c2CCC1F + hydrogen atom, [H] | 4.274 |
| C-H | CC(=O)NC1c2scc(OC(F)(F)F)c2C[CH]C1F + hydrogen atom, [H] | 4.346 |
| C-H | CC(=O)NC1[C](F)CCc2c(OC(F)(F)F)csc21 + hydrogen atom, [H] | 4.414 |
| N-H | CC(=O)[N]C1c2scc(OC(F)(F)F)c2CCC1F + hydrogen atom, [H] | 4.714 |
| C-O | CC(=O)NC1c2sc[c]c2CCC1F + [O]C(F)(F)F | 4.840 |
| C-F | CC(=O)NC1[CH]CCc2c(OC(F)(F)F)csc21 + fluorine atom, [F] | 5.017 |
| C-H | CC(=O)NC1c2s[c]c(OC(F)(F)F)c2CCC1F + hydrogen atom, [H] | 5.195 |
| C-F | CC(=O)NC1c2scc(O[C](F)F)c2CCC1F + fluorine atom, [F] | 5.532 |

**CC(=O)NC=CN(N)c1ccc(N(C)c2ccsn2)cn1**

| bond | radicals formed | enthalpy of homolysis (eV) |
| --- | --- | --- |
| N-N | CC(=O)NC=C[N]c1ccc(N(C)c2ccsn2)cn1 + amino radical, [NH2] | 1.831 |
| C-N | CC(=O)NC=CN(N)c1ccc([N]c2ccsn2)cn1 + methyl radical, [CH3] | 2.819 |
| C-N | CC(=O)NC=C[N]N + CN(c1cc[c]nc1)c1ccsn1 | 3.226 |
| C-N | [CH]=CNC(C)=O + CN(c1ccc([N]N)nc1)c1ccsn1 | 3.233 |
| N-H | CC(=O)NC=CN([NH])c1ccc(N(C)c2ccsn2)cn1 + hydrogen atom, [H] | 3.354 |
| C-N | acetyl radical, C[C]=O + CN(c1ccc(N(N)C=C[NH])nc1)c1ccsn1 | 3.394 |
| C-N | C[N]c1ccc(N(N)C=CNC(C)=O)nc1 + [c]1ccsn1 | 3.756 |
| N-H | CC(=O)[N]C=CN(N)c1ccc(N(C)c2ccsn2)cn1 + hydrogen atom, [H] | 3.769 |
| C-C | methyl radical, [CH3] + CN(c1ccc(N(N)C=CN[C]=O)nc1)c1ccsn1 | 3.870 |
| C-N | CC(=O)NC=CN(N)c1cc[c]cn1 + C[N]c1ccsn1 | 3.881 |
| C-H | [CH2]N(c1ccc(N(N)C=CNC(C)=O)nc1)c1ccsn1 + hydrogen atom, [H] | 4.057 |
| C-H | [CH2]C(=O)NC=CN(N)c1ccc(N(C)c2ccsn2)cn1 + hydrogen atom, [H] | 4.236 |
| C-H | CC(=O)NC=[C]N(N)c1ccc(N(C)c2ccsn2)cn1 + hydrogen atom, [H] | 4.615 |
| C-H | CC(=O)NC=CN(N)c1ccc(N(C)c2ccsn2)[c]n1 + hydrogen atom, [H] | 4.671 |
| C-N | CC([NH])=O + [CH]=CN(N)c1ccc(N(C)c2ccsn2)cn1 | 4.760 |
| C-H | CC(=O)NC=CN(N)c1[c]cc(N(C)c2ccsn2)cn1 + hydrogen atom, [H] | 4.838 |
| C-H | CC(=O)NC=CN(N)c1c[c]c(N(C)c2ccsn2)cn1 + hydrogen atom, [H] | 4.908 |
| C-H | CC(=O)N[C]=CN(N)c1ccc(N(C)c2ccsn2)cn1 + hydrogen atom, [H] | 4.931 |
| C-H | CC(=O)NC=CN(N)c1ccc(N(C)c2[c]csn2)cn1 + hydrogen atom, [H] | 5.028 |
| C-H | CC(=O)NC=CN(N)c1ccc(N(C)c2c[c]sn2)cn1 + hydrogen atom, [H] | 5.053 |